Proton affinities, computed (isolated molecules, 298.15 K, from a machine-learned potential, ±2 kJ/mol)

**OC(CS)CC(F)(F)F**

ion formed            atom  proton affinity (kJ/mol)
OC(C[SH2+])CC(F)(F)F  S     789
[OH2+]C(CS)CC(F)(F)F  O     788

**OC(CS)CCc1ccccc1**

ion formed             atom  proton affinity (kJ/mol)
[OH2+]C(CS)CCc1ccccc1  O     852
OC(C[SH2+])CCc1ccccc1  S     832

**OC(CS)CS**

ion formed     atom  proton affinity (kJ/mol)
[OH2+]C(CS)CS  O     804
OC(CS)C[SH2+]  S     804